Bonds broken and formed, calculated (isolated molecules, 298.15 K, bond dissociation enthalpies in kJ/mol, ±2 kJ/mol)

COc1cc(CO)[nH]n1 + Br → COc1cc(Br)[nH]n1 + CO; broken C-C in COc1cc(CO)[nH]n1 446.9, Br-H in Br 364.7; formed C-Br in COc1cc(Br)[nH]n1 359.2, C-H in CO 401.6; ΔH 811.6 - 760.8 = 50.8 kJ/mol